# Conformers of CC(=O)C[C@@H]1[C@H]2[C@H](N)[C@@H]12, computed (gas phase, atoms numbered as in the SMILES, hydrogens last, ±0.4 kJ/mol)

conformer,shape,ΔE (kJ/mol)
1,C1-C2-C4-C5 -174°; C2-C4-C5-C6 158°; C6-C7-N8-H18 -154°,0.00
2,C1-C2-C4-C5 73°; C2-C4-C5-C6 -89°; C6-C7-N8-H18 -154°,0.58
3,C1-C2-C4-C5 64°; C2-C4-C5-C6 -89°; C6-C7-N8-H18 -42°,2.62
4,C1-C2-C4-C5 -175°; C2-C4-C5-C6 159°; C6-C7-N8-H18 89°,2.64
5,C1-C2-C4-C5 67°; C2-C4-C5-C6 -89°; C6-C7-N8-H18 90°,2.93